Geometry (calculated, gas phase, Å, at the energy minimum):

16
C7H7FO
C -2.3484 2.4967 0.4223
H 0.8706 2.6249 0.4955
C 0.5926 0.5596 0.0808
H -0.7079 -2.4807 -0.8711
O 1.6088 0.2693 0.6815
H 2.0824 -2.0739 -0.1516
C -0.0300 -1.7710 -0.4133
C 1.1360 -2.3924 0.2814
H 0.4212 2.2697 -1.1718
F 1.0377 -3.7717 0.1507
C 0.2140 2.0217 -0.1274
H -3.3683 2.6846 0.6492
H 1.1516 -2.1494 1.3424
C -1.1885 2.2966 0.1666
H -1.1788 -0.1234 -1.0273
C -0.2931 -0.4607 -0.5077
SMILES: C#CCC(=O)/C=C\CF

20
C8H9NO2
C -1.0615 4.1262 -1.4945
H 0.8491 -4.6701 0.6969
C -0.3717 1.2859 0.5673
C -0.8642 3.5238 -0.4700
C 0.3624 0.8597 -0.6105
C -0.6256 2.7778 0.7600
H -0.1459 -1.2031 0.8455
O 1.4100 -3.0712 -1.2079
C 0.7633 -2.7661 -0.2316
H 0.6495 1.5992 -1.3404
H 0.3912 -3.3523 1.8064
H -1.4652 2.8760 1.4451
H -0.7712 -3.9602 0.6288
C 0.2844 -3.7503 0.7991
O -0.7562 0.5133 1.4409
H 1.2583 -0.7398 -1.6982
H 0.2538 3.1834 1.2670
N 0.3798 -1.4569 0.0171
C 0.6994 -0.4333 -0.8253
H -1.2398 4.6579 -2.3958
SMILES: C#CCC(=O)/C=C\NC(C)=O

18
C7H8O2S
C -1.3419 -1.4645 -1.4127
C 0.4027 0.1777 1.5243
C 0.7805 2.7216 0.8043
O -1.1611 0.8176 -0.7436
H 1.3910 -3.6511 -2.6875
H 0.5878 -1.6589 0.5199
H 0.6822 2.4175 -0.2332
H 0.4929 3.7626 0.9306
S -0.3641 1.7672 1.8205
C 0.6109 -3.0311 -2.3213
H 1.7855 2.5618 1.1875
C 0.1349 -0.6764 0.5298
O -0.0298 2.0733 3.2299
C -0.8012 -0.3275 -0.5574
H -1.9105 -1.0238 -2.2285
C -0.2850 -2.3349 -1.9171
H 1.0558 -0.0837 2.3502
H -2.0305 -2.0475 -0.7957
SMILES: C#CCC(=O)/C=C\[S@](C)=O